Conformers (calculated, gas phase, atoms numbered as in the SMILES, hydrogens last, ±0.004 eV)

Nc1nc(C#CC2CCCCCC2)n[nH]1

conformer: shape; relative energy (eV)
1: H16-N1-C2-N3 -140°; 0.000
2: H16-N1-C2-N3 -12°; 0.106
3: H16-N1-C2-N3 138°; 0.110

Nc1nc(C#CCl)c(/C=N\O)c(S)c1Cl

conformer: shape | relative energy (eV)
1: H16-N1-C2-N3 -16°; C4-C8-C9-N10 -118°; C9-N10-O11-H19 178°; C8-C12-S13-H20 -4° | 0.000
2: H16-N1-C2-N3 -162°; C4-C8-C9-N10 117°; C9-N10-O11-H19 -178°; C8-C12-S13-H20 4° | 0.000
3: H16-N1-C2-N3 160°; C4-C8-C9-N10 -66°; C9-N10-O11-H19 180°; C8-C12-S13-H20 172° | 0.038
4: H16-N1-C2-N3 16°; C4-C8-C9-N10 66°; C9-N10-O11-H19 180°; C8-C12-S13-H20 -174° | 0.040

Nc1nc(C(=O)N[C@H]2CC[C@@H]3CC[C@@H]3C2)cs1

1: H18-N1-C2-N3 -150°; N3-C4-C5-O6 178°; C4-C5-N7-C8 177°; C5-N7-C8-C9 153° | 0.000
2: H18-N1-C2-N3 17°; N3-C4-C5-O6 -176°; C4-C5-N7-C8 -176°; C5-N7-C8-C9 80° | 0.011
3: H18-N1-C2-N3 18°; N3-C4-C5-O6 -180°; C4-C5-N7-C8 180°; C5-N7-C8-C9 160° | 0.021
4: H18-N1-C2-N3 151°; N3-C4-C5-O6 -179°; C4-C5-N7-C8 177°; C5-N7-C8-C9 165° | 0.021
5: H18-N1-C2-N3 150°; N3-C4-C5-O6 -178°; C4-C5-N7-C8 -180°; C5-N7-C8-C9 -60° | 0.061

Nc1nc(C(=O)O)c(Oc2ncsn2)o1

1: H16-N1-C2-N3 20°; N3-C4-C5-O6 -180°; C4-C5-O7-H18 0°; C4-C8-O9-C10 57°; C8-O9-C10-N11 -158°; hydrogen bond O7-H···N3 2.15 Å | 0.000
2: H16-N1-C2-N3 21°; N3-C4-C5-O6 -180°; C4-C5-O7-H18 0°; C4-C8-O9-C10 49°; C8-O9-C10-N11 33°; hydrogen bond O7-H···N3 2.13 Å | 0.005
3: H16-N1-C2-N3 -149°; N3-C4-C5-O6 177°; C4-C5-O7-H18 -180°; C4-C8-O9-C10 65°; C8-O9-C10-N11 -162° | 0.041
4: H16-N1-C2-N3 150°; N3-C4-C5-O6 -177°; C4-C5-O7-H18 180°; C4-C8-O9-C10 -58°; C8-O9-C10-N11 -25° | 0.054
5: H16-N1-C2-N3 18°; N3-C4-C5-O6 5°; C4-C5-O7-H18 -179°; C4-C8-O9-C10 -83°; C8-O9-C10-N11 171° | 0.073

19
Nc1nc(C(=O)O)c(Oc2ncsn2)o1 conformer 1, 0.000 eV
N 1.190 3.218 1.657
C 1.033 1.995 1.078
N 1.454 0.847 1.485
C 0.948 -0.052 0.536
C 1.190 -1.497 0.614
O 0.771 -2.287 -0.188
O 1.929 -1.866 1.672
C 0.243 0.640 -0.380
O -0.398 0.350 -1.515
C -1.378 -0.593 -1.439
N -1.690 -1.216 -2.601
C -2.642 -2.068 -2.322
S -3.086 -2.043 -0.676
N -1.998 -0.861 -0.325
O 0.282 1.965 -0.052
H 1.953 3.259 2.311
H 1.145 3.998 1.024
H 2.145 -1.068 2.175
H -3.092 -2.720 -3.054

19
Nc1nc(C(=O)O)c(Oc2ncsn2)o1 conformer 2, 0.005 eV
N -0.018 1.696 -3.343
C 0.027 1.332 -2.030
N -0.764 1.667 -1.070
C -0.277 0.950 0.033
C -0.902 1.040 1.356
O -0.511 0.444 2.324
O -1.965 1.858 1.395
C 0.784 0.218 -0.365
O 1.671 -0.596 0.210
C 1.172 -1.567 1.029
N -0.036 -2.122 0.762
C -0.242 -3.029 1.682
S 1.055 -3.148 2.779
N 1.910 -1.964 2.024
O 1.000 0.448 -1.692
H -0.546 2.534 -3.510
H 0.864 1.657 -3.825
H -2.092 2.220 0.506
H -1.132 -3.635 1.734

19
Nc1nc(C(=O)O)c(Oc2ncsn2)o1 conformer 3, 0.041 eV
N -3.165 -1.852 -1.325
C -2.131 -1.287 -0.634
N -1.511 -1.744 0.397
C -0.639 -0.706 0.743
C 0.313 -0.717 1.850
O 1.084 0.187 2.074
O 0.243 -1.830 2.592
C -0.796 0.304 -0.141
O -0.283 1.532 -0.283
C 1.050 1.612 -0.533
N 1.626 2.815 -0.291
C 2.891 2.691 -0.597
S 3.283 1.130 -1.157
N 1.732 0.605 -1.003
O -1.758 -0.042 -1.040
H -3.189 -1.630 -2.306
H -3.266 -2.834 -1.130
H 0.908 -1.724 3.284
H 3.608 3.491 -0.499

19
Nc1nc(C(=O)O)c(Oc2ncsn2)o1 conformer 4, 0.054 eV
N 1.866 -0.523 3.301
C 1.354 -0.147 2.091
N 1.005 1.026 1.695
C 0.673 0.833 0.349
C 0.196 1.861 -0.570
O -0.128 1.634 -1.713
O 0.151 3.081 -0.018
C 0.833 -0.475 0.047
O 0.711 -1.232 -1.049
C -0.503 -1.241 -1.662
N -1.628 -0.959 -0.955
C -2.633 -1.077 -1.784
S -2.137 -1.538 -3.346
N -0.550 -1.576 -2.919
O 1.277 -1.130 1.152
H 1.642 -1.463 3.578
H 1.701 0.161 4.020
H -0.170 3.670 -0.713
H -3.660 -0.907 -1.504

Nc1nc(C(=O)O)cc([N+](=O)[O-])c1C(=O)O

1: H17-N1-C2-N3 171°; N3-C4-C5-O6 -179°; C4-C5-O7-H19 0°; C8-C9-N10-O11 -109°; C9-C13-C14-O15 -164°; hydrogen bond N1-H···O15 1.94 Å; hydrogen bond O7-H···N3 2.00 Å | 0.000
2: H17-N1-C2-N3 -11°; N3-C4-C5-O6 180°; C4-C5-O7-H19 0°; C8-C9-N10-O11 119°; C9-C13-C14-O15 -30°; hydrogen bond O7-H···N3 2.00 Å | 0.129
3: H17-N1-C2-N3 -171°; N3-C4-C5-O6 -2°; C4-C5-O7-H19 180°; C8-C9-N10-O11 -66°; C9-C13-C14-O15 163°; hydrogen bond N1-H···O15 1.97 Å | 0.142
4: H17-N1-C2-N3 12°; N3-C4-C5-O6 2°; C4-C5-O7-H19 -180°; C8-C9-N10-O11 -128°; C9-C13-C14-O15 37° | 0.258

Nc1nc(C(=O)O)sc1C(F)(F)F

1: H14-N1-C2-N3 -21°; N3-C4-C5-O6 179°; C4-C5-O7-H16 0°; S8-C9-C10-F11 -93°; hydrogen bond O7-H···N3 2.13 Å | 0.000
2: H14-N1-C2-N3 157°; N3-C4-C5-O6 179°; C4-C5-O7-H16 180°; S8-C9-C10-F11 93° | 0.056
3: H14-N1-C2-N3 19°; N3-C4-C5-O6 -1°; C4-C5-O7-H16 -180°; S8-C9-C10-F11 -148° | 0.091

16
Nc1nc(C(=O)O)sc1C(F)(F)F conformer 1, 0.000 eV
N 1.985 0.717 -0.563
C 0.731 0.282 -0.220
N -0.126 1.163 0.372
C -1.246 0.565 0.689
C -2.371 1.286 1.345
O -3.409 0.754 1.621
O -2.110 2.572 1.594
S -1.364 -1.085 0.301
C 0.221 -0.994 -0.349
C 0.916 -2.186 -0.894
F 1.684 -2.799 0.015
F 0.051 -3.093 -1.351
F 1.728 -1.846 -1.910
H 2.062 1.715 -0.655
H 2.462 0.193 -1.275
H -1.212 2.757 1.279

16
Nc1nc(C(=O)O)sc1C(F)(F)F conformer 2, 0.056 eV
N -2.158 -0.630 0.504
C -0.876 -0.265 0.183
N -0.584 1.066 0.113
C 0.688 1.233 -0.130
C 1.364 2.543 -0.277
O 2.546 2.644 -0.489
O 0.527 3.575 -0.148
S 1.627 -0.184 -0.302
C 0.205 -1.098 -0.028
C 0.223 -2.578 0.049
F 0.358 -3.031 1.302
F 1.225 -3.099 -0.664
F -0.924 -3.100 -0.420
H -2.452 -1.544 0.207
H -2.833 0.099 0.355
H 1.063 4.371 -0.255

16
Nc1nc(C(=O)O)sc1C(F)(F)F conformer 3, 0.091 eV
N 1.585 -0.972 -1.536
C 0.684 -0.380 -0.690
N -0.140 0.578 -1.200
C -0.977 0.991 -0.287
C -1.988 2.043 -0.559
O -2.127 2.608 -1.605
O -2.736 2.282 0.537
S -0.831 0.262 1.254
C 0.460 -0.679 0.640
C 1.142 -1.710 1.457
F 2.441 -1.809 1.124
F 0.618 -2.931 1.298
F 1.080 -1.426 2.761
H 1.760 -0.442 -2.372
H 2.399 -1.383 -1.116
H -3.370 2.969 0.295